Reaction thermochemistry, computed (isolated molecules, 298.15 K, from a machine-learned potential, ±0.5 kcal/mol):

reaction: heat of reaction (kcal/mol), ΔG (kcal/mol)
C=C(C)C1OC1C(=O)OC + Cl ⇌ COC(=O)C1OC1C(C)CCl: -13.4, -2.0
C=C(C)C1OC1C(=O)OC + O ⇌ C=C(C)C1OC1C(=O)O + CO: 5.1, 4.2
C=CCC1OC1Br + [H][H] ⇌ CCCC1OC1Br: -30.7, -22.2
C=CCC1OC1Br + O ⇌ C=CCC(O)C(O)Br: -26.3, -14.8
C=CCC1OC1C + Br ⇌ CC1OC1CCCBr: -17.4, -6.3
C=CCC1OC1C + BrBr ⇌ CC1OC1CC(Br)CBr: -28.6, -16.9